Computed forces (±9 meV/Å), one bond to hydrogen stretched or pressed. Atoms in the order of the SMILES, hydrogens last

molecule,bond,relaxed length (Å),length (Å),"force on H, away from its neighbour (meV/Å)",energy above the relaxed shape (meV)
C=C[C@@H]([SiH3])C[C@H](C=C)C(N)=O,C7–H22,1.085,1.410,-4681,1026
O=C(O)C/C=C/c1cccc(B(O)O)c1,C4–H17,1.093,0.961,6358,369
C/C=C/C=C\Cc1ccccc1,C8–H22,1.082,1.407,-4701,1030
CC(=O)[C@@H](C#N)Cc1ccc(C(F)(F)F)cc1,C9–H24,1.082,1.190,-2787,167
N#Cc1ccc(NC(=O)NC(F)F)cc1,C4–H16,1.080,1.187,-2812,168
COC[C@@H](Br)CB(O)O,C1–H11,1.091,1.420,-4315,965